**Conformers (computed, gas phase, atoms numbered as in the SMILES, hydrogens last, from a machine-learned potential, ±0.4 kJ/mol)**

**CC(=O)OCOC(=O)[C@@H](N)C1CC1**

conformer: shape | ΔE (kJ/mol)
1: C1-C2-O4-C5 -178°; C2-O4-C5-O6 82°; O4-C5-O6-C7 83°; C5-O6-C7-O8 0°; O6-C7-C9-N10 166° | 0.00
2: C1-C2-O4-C5 -177°; C2-O4-C5-O6 83°; O4-C5-O6-C7 83°; C5-O6-C7-O8 1°; O6-C7-C9-N10 151° | 1.10
3: C1-C2-O4-C5 -178°; C2-O4-C5-O6 79°; O4-C5-O6-C7 82°; C5-O6-C7-O8 3°; O6-C7-C9-N10 -48° | 3.41
4: C1-C2-O4-C5 -177°; C2-O4-C5-O6 75°; O4-C5-O6-C7 80°; C5-O6-C7-O8 9°; O6-C7-C9-N10 59° | 4.52
5: C1-C2-O4-C5 177°; C2-O4-C5-O6 -80°; O4-C5-O6-C7 -81°; C5-O6-C7-O8 -2°; O6-C7-C9-N10 -165° | 5.23

**O=C[C@@H](/C=C/C1CC1)C(F)(F)F**

1: O1-C2-C3-C4 110°; C2-C3-C4-C5 -113°; C4-C5-C6-C7 18°; C2-C3-C9-F10 176° | 0.00
2: O1-C2-C3-C4 8°; C2-C3-C4-C5 -130°; C4-C5-C6-C7 17°; C2-C3-C9-F10 175° | 1.05
3: O1-C2-C3-C4 104°; C2-C3-C4-C5 -26°; C4-C5-C6-C7 42°; C2-C3-C9-F10 177° | 5.14
4: O1-C2-C3-C4 93°; C2-C3-C4-C5 112°; C4-C5-C6-C7 92°; C2-C3-C9-F10 60° | 5.52
5: O1-C2-C3-C4 30°; C2-C3-C4-C5 129°; C4-C5-C6-C7 -21°; C2-C3-C9-F10 174° | 8.78

**O=C[C@@H](/C=C\C1CC1)C(F)(F)F**

1: O1-C2-C3-C4 -129°; C2-C3-C4-C5 46°; C4-C5-C6-C7 149°; C2-C3-C9-F10 178° | 0.00
2: O1-C2-C3-C4 104°; C2-C3-C4-C5 -102°; C4-C5-C6-C7 -136°; C2-C3-C9-F10 177° | 0.33
3: O1-C2-C3-C4 -118°; C2-C3-C4-C5 -104°; C4-C5-C6-C7 -61°; C2-C3-C9-F10 -64° | 3.38
4: O1-C2-C3-C4 78°; C2-C3-C4-C5 15°; C4-C5-C6-C7 137°; C2-C3-C9-F10 54° | 8.49